**Enthalpies of isomers (computed, isolated molecules, 298.15 K)**

C3H5F3OSi (±0.4 kcal/mol):

isomer: enthalpy above the lowest of these (kcal/mol)
FC(F)(F)O/C=C/[SiH3]: 3.9
O=C([SiH3])CC(F)(F)F: 0.0

C11H15NS (±0.2 kcal/mol):

C/N=C(\CSC)Cc1ccccc1: 0.3
C/N=C(/CSC)Cc1ccccc1: 0.0

C12H12N4O3 (±0.8 kcal/mol):

Cc1cncnc1C(=O)OC[C@@H](O)c1ccnnc1: 24.8
COc1cnc(NC(=O)n2ccnc2)c(C(C)=O)c1: 0.0

C5H8FNOS (±0.4 kcal/mol):

C[S@@](=O)/N=C/C=C/CF: 40.8
CC(=O)NCC(=S)CF: 8.6
CC(=O)NC(=S)CCF: 0.0

C11H15BN2O4 (±0.3 kcal/mol):

CC(=O)[C@@H]1C[C@H](OCc2ccc(B(O)O)nc2)N1: 1.5
CC(=O)[C@@H]1C[C@@H](OCc2ccc(B(O)O)nc2)N1: 0.0

C8H11N (±0.19 kcal/mol):

C#CC[C@@H]1N[C@@H]1C1CC1: 3.8
C#CC[C@@H]1N[C@H]1C1CC1: 0.0